## Bond dissociation enthalpy by substituent, computed (gas phase, 298.15 K, from a machine-learned potential, ±0.02 eV)

| substituent | molecule | product | bond dissociation enthalpy (eV) |
| --- | --- | --- | --- |
| nitro | CCC(O)(C[N+](=O)[O-])OC | CCC([O])(O)C[N+](=O)[O-] + [CH3] | 3.760 |
| 4-aminophenyl | CCC(O)(Cc1ccc(N)cc1)OC | CCC([O])(O)Cc1ccc(N)cc1 + [CH3] | 3.625 |
| silyl | CCC(O)(C[SiH3])OC | CCC([O])(O)C[SiH3] + [CH3] | 3.619 |
| cyclopropyl | CCC(O)(CC1CC1)OC | CCC([O])(O)CC1CC1 + [CH3] | 3.635 |
| dimethylphosphino | CCC(O)(CP(C)C)OC | CCC([O])(O)CP(C)C + [CH3] | 3.640 |
| H | CCC(C)(O)OC | CCC(C)([O])O + [CH3] | 3.612 |
| trifluoromethyl | CCC(O)(CC(F)(F)F)OC | CCC([O])(O)CC(F)(F)F + [CH3] | 3.669 |
| carboxy | CCC(O)(CC(=O)O)OC | CCC([O])(O)CC(=O)O + [CH3] | 3.710 |